**Conformers (computed, isolated molecules, atoms numbered as in the SMILES, hydrogens last, from a machine-learned potential, ±0.4 kJ/mol)**

**COC(=O)c1nc([N+](=O)[O-])c[nH]1**

| conformer | shape | ΔE (kJ/mol) |
| --- | --- | --- |
| 1 | C1-O2-C3-O4 0°; O2-C3-C5-N6 0°; N6-C7-N8-O9 0° | 0.0 |
| 2 | C1-O2-C3-O4 0°; O2-C3-C5-N6 -180°; N6-C7-N8-O9 -179° | 9.5 |
| 3 | C1-O2-C3-O4 180°; O2-C3-C5-N6 -1°; N6-C7-N8-O9 -1° | 21.6 |

**ClCCCc1cccs1**

| conformer | shape | ΔE (kJ/mol) |
| --- | --- | --- |
| 1 | Cl1-C2-C3-C4 62°; C2-C3-C4-C5 57°; C3-C4-C5-C6 -102° | 0.0 |
| 2 | Cl1-C2-C3-C4 63°; C2-C3-C4-C5 59°; C3-C4-C5-C6 75° | 2.9 |
| 3 | Cl1-C2-C3-C4 -65°; C2-C3-C4-C5 179°; C3-C4-C5-C6 -105° | 5.0 |
| 4 | Cl1-C2-C3-C4 -179°; C2-C3-C4-C5 -62°; C3-C4-C5-C6 -71° | 6.7 |
| 5 | Cl1-C2-C3-C4 -79°; C2-C3-C4-C5 68°; C3-C4-C5-C6 66° | 16.8 |

**CC(=O)NCC[C@H](C)C(C)(C)C**

| conformer | shape | ΔE (kJ/mol) |
| --- | --- | --- |
| 1 | C1-C2-N4-C5 180°; C2-N4-C5-C6 103°; N4-C5-C6-C7 -63°; C5-C6-C7-C8 -72°; C6-C7-C9-C10 173° | 0.0 |
| 2 | C1-C2-N4-C5 178°; C2-N4-C5-C6 -74°; N4-C5-C6-C7 -64°; C5-C6-C7-C8 -79°; C6-C7-C9-C10 174° | 0.8 |
| 3 | C1-C2-N4-C5 -178°; C2-N4-C5-C6 79°; N4-C5-C6-C7 -179°; C5-C6-C7-C8 -78°; C6-C7-C9-C10 -69° | 2.2 |
| 4 | C1-C2-N4-C5 -179°; C2-N4-C5-C6 -172°; N4-C5-C6-C7 -59°; C5-C6-C7-C8 -51°; C6-C7-C9-C10 -49° | 6.8 |
| 5 | C1-C2-N4-C5 177°; C2-N4-C5-C6 165°; N4-C5-C6-C7 -175°; C5-C6-C7-C8 -62°; C6-C7-C9-C10 65° | 7.6 |